Relaxed molecules: calculated positions (Å); atoms in the order of the SMILES, hydrogens last

N1: at (0.767, -1.186, -2.182)
C2: at (-0.288, -1.157, -1.168)
C3: at (0.236, -0.551, 0.093)
C4: at (-0.314, 0.519, 0.678)
C5: at (0.188, 1.121, 1.905)
C6: at (-0.383, 2.169, 2.468)
O7: at (-0.884, 3.093, 2.964)
H8: at (0.442, -1.650, -3.019)
H9: at (1.020, -0.242, -2.443)
H10: at (-0.583, -2.192, -0.981)
H11: at (-1.189, -0.615, -1.477)
H12: at (1.119, -1.012, 0.520)
H13: at (-1.189, 0.975, 0.229)
H14: at (1.058, 0.727, 2.410)

Bonds of each atom but hydrogen, with their lengths:
N1: C2 1.464, H8 1.011, H9 1.012
C2: N1 1.464, C3 1.494, H10 1.092, H11 1.096
C3: C2 1.494, C4 1.338, H12 1.084
C4: C3 1.338, C5 1.456, H13 1.084
C5: C4 1.456, C6 1.320, H14 1.080
C6: C5 1.320, O7 1.162
O7: C6 1.162

Double bonds: C3=C4, C5=C6, C6=O7

C3=C4 E: C2 and C5 on opposite sides

SMILES: NC/C=C/C=C=O


C1: at (-2.029, -1.193, -1.627)
C2: at (-2.296, -0.182, -0.712)
C3: at (-1.272, 0.362, 0.053)
C4: at (0.026, -0.113, -0.104)
N5: at (1.081, 0.433, 0.672)
C6: at (1.043, 1.416, 1.605)
C7: at (2.337, 1.533, 2.030)
N8: at (3.101, 0.633, 1.351)
N9: at (2.342, -0.029, 0.533)
C10: at (0.306, -1.124, -1.019)
C11: at (-0.727, -1.658, -1.776)
H12: at (-2.829, -1.613, -2.220)
H13: at (-3.303, 0.189, -0.587)
H14: at (-1.492, 1.146, 0.762)
H15: at (0.144, 1.929, 1.883)
H16: at (2.759, 2.191, 2.767)
H17: at (1.320, -1.474, -1.125)
H18: at (-0.509, -2.442, -2.485)

Bonds of each atom but hydrogen, with their lengths:
C1: C2 1.389, C11 1.391, H12 1.081
C2: C1 1.389, C3 1.389, H13 1.080
C3: C2 1.389, C4 1.391, H14 1.080
C4: C3 1.391, N5 1.419, C10 1.392
N5: C4 1.419, C6 1.356, N9 1.350
C6: N5 1.356, C7 1.367, H15 1.072
C7: C6 1.367, N8 1.362, H16 1.074
N8: C7 1.362, N9 1.297
N9: N5 1.350, N8 1.297
C10: C4 1.392, C11 1.388, H17 1.078
C11: C1 1.391, C10 1.388, H18 1.079

Aromatic bonds: C1:C2, C1:C11, C2:C3, C3:C4, C4:C10, N5:C6, N5:N9, C6:C7, C7:N8, N8:N9, C10:C11

SMILES: c1ccc(-n2ccnn2)cc1